**Calculated proton affinities (isolated molecules, 298.15 K, machine-learned potential, ±0.5 kcal/mol)**

CCCSC(=O)CF

| ion formed | atom | proton affinity (kcal/mol) |
| --- | --- | --- |
| CCCSC(=[OH+])CF | O | 196.9 |
| CCC[SH+]C(=O)CF | S | 186.3 |

O=C(O)Nc1nnno1

| ion formed | atom | proton affinity (kcal/mol) |
| --- | --- | --- |
| O=C(O)Nc1[nH+]nno1 | N | 200.5 |
| O=C(O)Nc1n[nH+]no1 | N | 184.0 |
| O=C(O)Nc1nn[nH+]o1 | N | 177.1 |

COCC1NC1CO

| ion formed | atom | proton affinity (kcal/mol) |
| --- | --- | --- |
| COCC1[NH2+]C1CO | N | 230.5 |
| C[OH+]CC1NC1CO | O | 209.6 |